Vibrations, calculated (gas phase, harmonic)

O=C(OCBr)c1cccc(Br)c1, C8H6Br2O2

Vibrational wavenumbers, cm⁻¹: 23, 38, 67, 120, 147, 180, 216, 291, 315, 373, 398, 430, 497, 511, 651, 660, 686, 725, 758, 818, 821, 931, 946, 972, 1003, 1014, 1038, 1094, 1117, 1128, 1186, 1273, 1290, 1304, 1333, 1344, 1455, 1478, 1508, 1620, 1640, 1799, 3132, 3198, 3215, 3218, 3222, 3230
Zero-point energy: 77.8 kcal/mol
Entropy at 298.15 K (vibrations below 60 cm^-1 counted as 60): 459.4 J/(mol K)
Rotational constants (GHz): 1.428, 0.152, 0.144

O=C(OCBr)c1cccc(S)c1, C8H7BrO2S

Vibrational wavenumbers, cm⁻¹: 25, 39, 70, 129, 133, 155, 191, 235, 296, 360, 395, 413, 427, 508, 516, 650, 668, 689, 742, 757, 821, 828, 916, 937, 937, 973, 1000, 1015, 1045, 1111, 1124, 1139, 1190, 1277, 1289, 1310, 1340, 1344, 1462, 1478, 1511, 1625, 1641, 1797, 2718, 3132, 3184, 3199, 3204, 3221, 3230
Zero-point energy: 83.5 kcal/mol
Entropy at 298.15 K (vibrations below 60 cm^-1 counted as 60): 462.2 J/(mol K)
Rotational constants (GHz): 1.635, 0.214, 0.201